Geometry and vibrations of C=Cc1cccc(C(=O)OCNC(C)=O)c1, C12H13NO3, computed (gas phase, Å, at the energy minimum)

29
C=Cc1cccc(C(=O)OCNC(C)=O)c1 C12H13NO3
C -0.9297 4.1062 -2.4535
C -1.9705 3.3224 -2.1578
C -1.9047 1.9429 -1.6569
C -3.0896 1.2182 -1.5001
C -3.0784 -0.0908 -1.0310
C -1.8777 -0.7039 -0.7046
C -0.6877 0.0116 -0.8519
C 0.6280 -0.5810 -0.5024
O 1.6826 0.0094 -0.5734
O 0.5285 -1.8518 -0.0839
C 1.7900 -2.4557 0.2705
N 2.3579 -1.8863 1.4398
C 2.0589 -2.3754 2.6867
C 2.5668 -1.5407 3.8338
O 1.4273 -3.3995 2.8480
C -0.7015 1.3195 -1.3211
H -1.0844 5.1108 -2.8170
H 0.0930 3.7732 -2.3479
H -2.9717 3.7143 -2.2964
H -4.0311 1.6906 -1.7492
H -4.0079 -0.6299 -0.9168
H -1.8533 -1.7169 -0.3335
H 2.4695 -2.3413 -0.5680
H 1.5514 -3.4935 0.4662
H 2.7788 -0.9785 1.3507
H 1.7575 -0.8944 4.1714
H 2.8406 -2.1983 4.6525
H 3.4149 -0.9194 3.5550
H 0.2422 1.8382 -1.4091

Frequencies (harmonic, cm-1): 19, 26, 36, 46, 62, 79, 120, 127, 176, 214, 215, 242, 329, 359, 418, 423, 452, 469, 488, 520, 563, 581, 613, 653, 660, 693, 719, 780, 809, 834, 864, 896, 930, 939, 949, 981, 1003, 1005, 1016, 1016, 1060, 1065, 1115, 1119, 1125, 1178, 1188, 1219, 1272, 1302, 1322, 1339, 1341, 1347, 1404, 1440, 1461, 1478, 1480, 1487, 1496, 1517, 1544, 1627, 1656, 1682, 1761, 1771, 3057, 3115, 3134, 3154, 3162, 3166, 3176, 3196, 3200, 3207, 3225, 3249, 3648
Zero-point energy: 145.5 kcal/mol
Entropy at 298.15 K (vibrations below 60 cm^-1 counted as 60): 534.3 J/(mol K)
Rotational constants (GHz): 1.133, 0.230, 0.213